## Computed conformers of CC(=O)Nc1nc(C(C)=O)cs1 (gas phase, atoms numbered as in the SMILES, hydrogens last, from a machine-learned potential, ±0.4 kJ/mol)

conformer: shape, energy above the lowest (kJ/mol)
1: C1-C2-N4-C5 178°; C2-N4-C5-N6 -180°; N6-C7-C8-C9 0°, 0.00
2: C1-C2-N4-C5 -178°; C2-N4-C5-N6 180°; N6-C7-C8-C9 179°, 11.67
3: C1-C2-N4-C5 0°; C2-N4-C5-N6 0°; N6-C7-C8-C9 1°, 19.44
4: C1-C2-N4-C5 -1°; C2-N4-C5-N6 -179°; N6-C7-C8-C9 0°, 21.38
5: C1-C2-N4-C5 1°; C2-N4-C5-N6 0°; N6-C7-C8-C9 180°, 30.72